**Bond lengths and angles of O=C(COc1ccccc1)/N=C/[C@@H]1CO1 (computed, isolated molecules, atoms numbered as in the SMILES, hydrogens last)**

bond: length (Å)
O1=C2: 1.206
C2-C3: 1.523
C3-O4: 1.410
O4-C5: 1.365
C5:C6: 1.395
C6:C7: 1.385
C7:C8: 1.395
C8:C9: 1.386
C9:C10: 1.396
C2-N11: 1.400
N11=C12: 1.269
C12-C13: 1.472
C13-C14: 1.468
C14-O15: 1.422
C10:C5: 1.392
O15-C13: 1.429

angle: value (degrees)
O1-C2-C3: 121.7
O1-C2-N11: 123.9
C3-C2-N11: 114.0
C2-C3-O4: 113.5
C3-O4-C5: 116.9
O4-C5-C6: 115.4
O4-C5-C10: 124.4
C6-C5-C10: 120.2
C5-C6-C7: 119.9
C6-C7-C8: 120.5
C7-C8-C9: 119.3
C8-C9-C10: 120.9
C9-C10-C5: 119.2
C2-N11-C12: 119.2